## Conformers (computed, isolated molecules, atoms numbered as in the SMILES, hydrogens last, from a machine-learned potential, ±0.1 kcal/mol)

### FC(F)(F)Oc1snnc1/C=C\c1cccc2ccccc12

conformer	shape	ΔE (kcal/mol)
1	F1-C2-O5-C6 57°; C2-O5-C6-S7 34°; N9-C10-C11-C12 -137°; C11-C12-C13-C14 55°	0.00
2	F1-C2-O5-C6 -58°; C2-O5-C6-S7 -83°; N9-C10-C11-C12 -144°; C11-C12-C13-C14 54°	0.53
3	F1-C2-O5-C6 64°; C2-O5-C6-S7 -22°; N9-C10-C11-C12 141°; C11-C12-C13-C14 131°	0.61
4	F1-C2-O5-C6 180°; C2-O5-C6-S7 92°; N9-C10-C11-C12 142°; C11-C12-C13-C14 128°	0.96

### FC(F)(F)Sc1ccc(Cl)c(Oc2ncon2)c1

conformer	shape	ΔE (kcal/mol)
1	F1-C2-S5-C6 -61°; C2-S5-C6-C7 88°; C9-C11-O12-C13 78°; C11-O12-C13-N14 -173°	0.00
2	F1-C2-S5-C6 61°; C2-S5-C6-C7 92°; C9-C11-O12-C13 79°; C11-O12-C13-N14 -173°	0.00
3	F1-C2-S5-C6 -179°; C2-S5-C6-C7 90°; C9-C11-O12-C13 -79°; C11-O12-C13-N14 174°	0.05
4	F1-C2-S5-C6 -62°; C2-S5-C6-C7 -98°; C9-C11-O12-C13 79°; C11-O12-C13-N14 -174°	0.07
5	F1-C2-S5-C6 60°; C2-S5-C6-C7 87°; C9-C11-O12-C13 70°; C11-O12-C13-N14 17°	0.62

### FC(F)(F)c1[nH]nc(Br)c1/N=C\c1ncc2cnnnc2n1

conformer	shape	ΔE (kcal/mol)
1	F1-C2-C5-N6 -6°; C8-C10-N11-C12 58°; N11-C12-C13-N14 -150°	0.00
2	F1-C2-C5-N6 -2°; C8-C10-N11-C12 56°; N11-C12-C13-N14 30°	0.01

### FC(F)(F)c1c(Cl)cccc1CCC[C@@H]1CCCCO1

conformer	shape	ΔE (kcal/mol)
1	F1-C2-C5-C6 -63°; C10-C11-C12-C13 101°; C11-C12-C13-C14 -63°; C12-C13-C14-C15 -178°; C13-C14-C15-C16 -178°; C14 on C15 equatorial	0.00
2	F1-C2-C5-C6 -180°; C10-C11-C12-C13 -96°; C11-C12-C13-C14 -178°; C12-C13-C14-C15 72°; C13-C14-C15-C16 -178°; C14 on C15 equatorial	0.07
3	F1-C2-C5-C6 174°; C10-C11-C12-C13 103°; C11-C12-C13-C14 -59°; C12-C13-C14-C15 -175°; C13-C14-C15-C16 -64°; C14 on C15 equatorial	0.68
4	F1-C2-C5-C6 60°; C10-C11-C12-C13 95°; C11-C12-C13-C14 -170°; C12-C13-C14-C15 -62°; C13-C14-C15-C16 -62°; C14 on C15 equatorial	0.77
5	F1-C2-C5-C6 -179°; C10-C11-C12-C13 96°; C11-C12-C13-C14 173°; C12-C13-C14-C15 64°; C13-C14-C15-C16 52°; C14 on C15 equatorial	1.45

### FC(F)(F)c1c[nH]c(OC/C=N\c2ccccc2)n1

conformer	shape	ΔE (kcal/mol)
1	F1-C2-C5-C6 -2°; N7-C8-O9-C10 -169°; C8-O9-C10-C11 78°; O9-C10-C11-N12 0°; C11-N12-C13-C14 74°	0.00
2	F1-C2-C5-C6 1°; N7-C8-O9-C10 -180°; C8-O9-C10-C11 -80°; O9-C10-C11-N12 -150°; C11-N12-C13-C14 117°	0.94
3	F1-C2-C5-C6 121°; N7-C8-O9-C10 -179°; C8-O9-C10-C11 75°; O9-C10-C11-N12 174°; C11-N12-C13-C14 -102°	0.99
4	F1-C2-C5-C6 119°; N7-C8-O9-C10 177°; C8-O9-C10-C11 176°; O9-C10-C11-N12 147°; C11-N12-C13-C14 -126°	1.23

### FC(F)(F)c1c[nH]cc1NCc1cnnnc1

conformer	shape	ΔE (kcal/mol)
1	F1-C2-C5-C6 14°; C8-C9-N10-C11 -14°; C9-N10-C11-C12 76°; N10-C11-C12-C13 20°	0.00
2	F1-C2-C5-C6 108°; C8-C9-N10-C11 16°; C9-N10-C11-C12 63°; N10-C11-C12-C13 11°	0.85
3	F1-C2-C5-C6 10°; C8-C9-N10-C11 -12°; C9-N10-C11-C12 176°; N10-C11-C12-C13 135°	1.29